Calculated tautomeric equilibria (isolated molecules, 298.15 K, machine-learned potential, ±2 kJ/mol)

{"tautomer_a": "O=C(CCF)OC(=O)CCc1ccccc1", "tautomer_b": "O=C(CCF)OC(O)=CCc1ccccc1", "delta_h_a_to_b_kj_per_mol": 66.7, "delta_g_a_to_b_kj_per_mol": 68.7}
{"tautomer_a": "O=C(CCF)OC(=O)CCc1ccccc1", "tautomer_b": "O=C(CCc1ccccc1)OC(O)=CCF", "delta_h_a_to_b_kj_per_mol": 69.4, "delta_g_a_to_b_kj_per_mol": 70.8}
{"tautomer_a": "O=C(CCF)OC(=O)CCc1ccccc1", "tautomer_b": "OC(=CCF)OC(O)=CCc1ccccc1", "delta_h_a_to_b_kj_per_mol": 170.7, "delta_g_a_to_b_kj_per_mol": 169.9}
{"tautomer_a": "Oc1ncc(Cl)cn1", "tautomer_b": "O=c1ncc(Cl)c[nH]1", "delta_h_a_to_b_kj_per_mol": 18.3, "delta_g_a_to_b_kj_per_mol": 16.9}
{"tautomer_a": "NC(=O)c1cccc(NCBr)c1", "tautomer_b": "N=C(O)c1cccc(NCBr)c1", "delta_h_a_to_b_kj_per_mol": 49.0, "delta_g_a_to_b_kj_per_mol": 49.9}
{"tautomer_a": "CC(=O)c1cc(F)on1", "tautomer_b": "C=C(O)c1cc(F)on1", "delta_h_a_to_b_kj_per_mol": 39.3, "delta_g_a_to_b_kj_per_mol": 43.1}
{"tautomer_a": "CC(=O)OCC(C)COC(C)=O", "tautomer_b": "C=C(O)OCC(C)COC(=C)O", "delta_h_a_to_b_kj_per_mol": 221.6, "delta_g_a_to_b_kj_per_mol": 220.8}
{"tautomer_a": "CC(=O)OCC(C)COC(C)=O", "tautomer_b": "C=C(O)OCC(C)COC(C)=O", "delta_h_a_to_b_kj_per_mol": 116.0, "delta_g_a_to_b_kj_per_mol": 116.3}
{"tautomer_a": "NCn1nnnc1NN", "tautomer_b": "NCn1nn[nH]c1=NN", "delta_h_a_to_b_kj_per_mol": 30.3, "delta_g_a_to_b_kj_per_mol": 27.8}
{"tautomer_a": "NCn1nnnc1NN", "tautomer_b": "NCn1[nH]nnc1=NN", "delta_h_a_to_b_kj_per_mol": 106.8, "delta_g_a_to_b_kj_per_mol": 107.7}
{"tautomer_a": "NCn1nnnc1NN", "tautomer_b": "N=NC1=NNNN1CN", "delta_h_a_to_b_kj_per_mol": 207.7, "delta_g_a_to_b_kj_per_mol": 207.8}
{"tautomer_a": "O=CCCCC1CC1", "tautomer_b": "OC=CCCC1CC1", "delta_h_a_to_b_kj_per_mol": 31.3, "delta_g_a_to_b_kj_per_mol": 34.5}
{"tautomer_a": "CC(C)c1cccc(OCC(=O)O)c1", "tautomer_b": "CC(C)c1cccc(OC=C(O)O)c1", "delta_h_a_to_b_kj_per_mol": 94.6, "delta_g_a_to_b_kj_per_mol": 92.8}